## Calculated geometry (isolated molecules, Å, at the energy minimum)

### CN(C)[C@@H]1CCC[C@H](S(N)(=O)=O)[C@@H]2NCCC[C@H]2N1, C12H26N4O2S

Rotational constants (GHz): 0.511, 0.249, 0.192

45
CN(C)[C@@H]1CCC[C@H](S(N)(=O)=O)[C@@H]2NCCC[C@H]2N1 C12H26N4O2S
C -0.9826 1.3365 3.1242
N -0.4412 -0.0099 3.1750
C 0.2919 -0.2185 4.4083
C 0.3182 -0.4002 1.9759
C 1.4185 0.5995 1.6034
C 2.4572 0.1591 0.5682
C 2.0712 0.2768 -0.9083
C 1.0851 -0.8072 -1.3680
S 1.7292 -1.6123 -2.8200
N 0.6745 -2.8573 -3.0556
O 2.9987 -2.1714 -2.4715
O 1.6051 -0.7422 -3.9542
C -0.3586 -0.3454 -1.5286
N -0.5275 0.7106 -2.5154
C -1.9418 0.9529 -2.7703
C -2.6215 1.4325 -1.4973
C -2.3773 0.4594 -0.3468
C -0.8856 0.1883 -0.1843
N -0.5943 -0.7399 0.8934
H -1.7168 1.4565 3.9202
H -0.2177 2.1153 3.2519
H -1.4847 1.5003 2.1731
H 0.6796 -1.2356 4.4393
H -0.3855 -0.0852 5.2511
H 1.1323 0.4786 4.5447
H 0.8258 -1.3255 2.2710
H 0.9939 1.5597 1.3063
H 1.9535 0.7914 2.5363
H 3.3420 0.7808 0.7184
H 2.7706 -0.8687 0.7737
H 1.6416 1.2564 -1.1221
H 2.9888 0.2062 -1.4925
H 1.0634 -1.6186 -0.6377
H 0.2702 -2.8122 -3.9797
H 1.1190 -3.7454 -2.8732
H -0.9588 -1.2372 -1.7737
H -0.0448 0.4726 -3.3723
H -2.4527 0.0426 -3.1233
H -2.0290 1.7055 -3.5531
H -2.2160 2.4113 -1.2325
H -3.6917 1.5533 -1.6711
H -2.7931 0.8524 0.5827
H -2.8830 -0.4911 -0.5488
H -0.3912 1.1472 -0.0189
H -1.4349 -1.1216 1.3020

### CN(C)[C@@H]1CCC[C@@]1(C=O)CC(=O)c1nnccc1S, C14H19N3O2S

Rotational constants (GHz): 0.541, 0.274, 0.240

39
CN(C)[C@@H]1CCC[C@@]1(C=O)CC(=O)c1nnccc1S C14H19N3O2S
C -1.5819 -1.9648 -0.6789
N -0.8728 -0.7033 -0.5412
C -0.8800 0.0264 -1.8002
C -1.3048 0.0326 0.6374
C -2.5214 0.9683 0.5722
C -2.3704 1.8674 1.8223
C -1.0383 1.4644 2.4894
C -0.2041 0.8445 1.3445
C 0.3558 2.0654 0.6344
O -0.1843 2.6717 -0.2594
C 0.9122 -0.0742 1.8462
C 1.3310 -1.1585 0.8703
O 1.1874 -2.3331 1.1710
C 2.0215 -0.7426 -0.3921
N 2.3146 0.5582 -0.4130
N 2.9125 1.1323 -1.4437
C 3.2242 0.3637 -2.4867
C 2.9572 -0.9948 -2.5491
C 2.3322 -1.6005 -1.4695
S 1.9737 -3.3034 -1.5801
H -2.6628 -1.8290 -0.8234
H -1.1875 -2.5024 -1.5400
H -1.4193 -2.5762 0.2086
H -0.3666 0.9763 -1.6969
H -0.3644 -0.5770 -2.5482
H -1.8968 0.2217 -2.1655
H -1.5436 -0.7445 1.3734
H -3.4549 0.4074 0.5740
H -2.4865 1.5720 -0.3304
H -2.3415 2.9139 1.5261
H -3.1987 1.7488 2.5179
H -1.1989 0.6945 3.2465
H -0.5379 2.3026 2.9761
H 1.2712 2.4594 1.1092
H 1.7929 0.5144 2.1114
H 0.5712 -0.6082 2.7329
H 3.7103 0.8761 -3.3049
H 3.2319 -1.5700 -3.4227
H 1.5178 -3.3997 -0.3179

### CN(C)[C@@H]1CCC[C@]1(C=O)CC(=O)c1nnccc1S, C14H19N3O2S

Rotational constants (GHz): 0.519, 0.287, 0.238

39
CN(C)[C@@H]1CCC[C@]1(C=O)CC(=O)c1nnccc1S C14H19N3O2S
C 0.9703 -1.9044 1.4077
N 0.8227 -0.7384 0.5480
C 1.9205 -0.7112 -0.4119
C 0.6902 0.5296 1.2657
C -0.0290 0.4179 2.6162
C -0.5149 1.8424 2.9330
C -0.3992 2.6314 1.6122
C -0.1833 1.5560 0.5186
C 0.4694 2.2863 -0.6366
O 1.6628 2.4179 -0.7661
C -1.5464 0.9550 0.1401
C -1.5570 -0.4766 -0.3577
O -2.1894 -1.3278 0.2507
C -0.9425 -0.7548 -1.6959
N -0.5627 0.3551 -2.3307
N 0.0089 0.3259 -3.5239
C 0.1990 -0.8643 -4.0927
C -0.1615 -2.0656 -3.5029
C -0.7582 -2.0392 -2.2514
S -1.1594 -3.5600 -1.4979
H 1.1016 -2.7796 0.7740
H 0.0786 -2.0596 2.0090
H 1.8414 -1.8273 2.0728
H 1.9209 -1.6461 -0.9726
H 2.8919 -0.6051 0.0899
H 1.8111 0.1160 -1.1047
H 1.6797 0.9853 1.4197
H 0.6153 0.0122 3.3932
H -0.8821 -0.2523 2.5130
H -1.5388 1.8279 3.3018
H 0.0936 2.3095 3.7047
H -1.2710 3.2502 1.4019
H 0.4722 3.2861 1.6392
H -0.2337 2.8017 -1.3122
H -2.2059 0.9554 1.0071
H -2.0005 1.5859 -0.6273
H 0.6669 -0.8376 -5.0664
H 0.0207 -3.0037 -4.0090
H -1.8023 -2.9942 -0.4586

### CN(C)[C@@H]1CCC[C@]2(CC(=O)O)SC[C@@H]12, C11H19NO2S

Rotational constants (GHz): 0.873, 0.356, 0.328

34
CN(C)[C@@H]1CCC[C@]2(CC(=O)O)SC[C@@H]12 C11H19NO2S
C 1.6029 -3.0415 -0.1587
N 1.7972 -1.6111 0.0289
C 2.3891 -1.4008 1.3416
C 0.5491 -0.8575 -0.1032
C -0.1609 -1.1952 -1.4292
C -1.3694 -0.3117 -1.7840
C -1.1271 1.2023 -1.6750
C -0.5133 1.4524 -0.3140
C -1.4923 1.2122 0.8338
C -2.5427 2.2857 0.9406
O -2.8259 3.0993 0.1024
O -3.1823 2.2165 2.1278
S 0.4451 2.9838 0.0963
C 1.4568 1.6089 0.7994
C 0.7879 0.6443 -0.1895
H 1.3145 -3.2666 -1.1809
H 2.5443 -3.5492 0.0414
H 0.8409 -3.4538 0.5225
H 3.3133 -1.9708 1.4122
H 1.7205 -1.7268 2.1547
H 2.6301 -0.3544 1.4952
H -0.1188 -1.0974 0.7450
H 0.5965 -1.1095 -2.2141
H -0.5003 -2.2302 -1.4238
H -2.2127 -0.5880 -1.1476
H -1.6784 -0.5532 -2.8018
H -0.4193 1.5269 -2.4395
H -2.0554 1.7516 -1.8186
H -0.9751 1.1621 1.7915
H -2.0230 0.2632 0.7274
H -3.8468 2.9170 2.1156
H 2.5285 1.7453 0.6896
H 1.2051 1.4451 1.8458
H 1.3216 0.8011 -1.1315

### CN(C)[C@@H]1CCC[C@@]23CCC[C@@H]2CCOC[C@H]13, C15H27NO

Rotational constants (GHz): 0.672, 0.422, 0.345

44
CN(C)[C@@H]1CCC[C@@]23CCC[C@@H]2CCOC[C@H]13 C15H27NO
C 1.4991 3.1461 -1.3517
N 1.0791 2.0856 -0.4460
C 1.6811 2.3379 0.8517
C 1.4083 0.7559 -0.9817
C 0.8494 0.6063 -2.3972
C -0.6695 0.6868 -2.3688
C -1.2318 -0.4393 -1.5118
C -0.6611 -0.5145 -0.0791
C -1.3120 0.5575 0.8115
C -2.7320 0.0432 1.0948
C -2.6796 -1.4847 0.8707
C -1.2134 -1.8271 0.5385
C -0.4900 -2.3723 1.7715
C 0.8871 -2.9492 1.4866
O 1.9599 -2.0205 1.4230
C 1.6221 -0.6719 1.1676
C 0.8816 -0.4518 -0.1586
H 0.8993 3.1535 -2.2574
H 1.3580 4.1040 -0.8553
H 2.5606 3.0617 -1.6353
H 2.7768 2.2210 0.8394
H 1.4546 3.3596 1.1518
H 1.2713 1.6783 1.6080
H 2.5085 0.6486 -1.0255
H 1.1546 -0.3731 -2.7739
H 1.2784 1.3405 -3.0758
H -0.9772 1.6564 -1.9731
H -1.0728 0.6063 -3.3798
H -2.3201 -0.3666 -1.4693
H -1.0036 -1.3886 -2.0089
H -0.7609 0.6392 1.7503
H -1.2916 1.5412 0.3492
H -3.4517 0.5044 0.4195
H -3.0487 0.2938 2.1060
H -3.3337 -1.7721 0.0484
H -3.0169 -2.0385 1.7468
H -1.1691 -2.6202 -0.2147
H -1.0956 -3.1977 2.1543
H -0.4475 -1.6371 2.5787
H 0.8404 -3.5072 0.5438
H 1.1622 -3.6561 2.2695
H 1.0679 -0.2636 2.0159
H 2.5855 -0.1661 1.1357
H 1.1928 -1.3095 -0.7690

### CN(C)[C@@H]1CCC[C@@H]2[C@H]1CCCC[C@@H]2NC(=O)Nc1cnon1, C16H27N5O2

Rotational constants (GHz): 0.361, 0.165, 0.143

50
CN(C)[C@@H]1CCC[C@@H]2[C@H]1CCCC[C@@H]2NC(=O)Nc1cnon1 C16H27N5O2
C -2.9382 1.9014 -0.6228
N -1.6421 1.8829 -1.2741
C -1.3740 3.1697 -1.8892
C -0.5799 1.3961 -0.3864
C -0.2166 2.3345 0.7656
C 0.8158 1.6847 1.6766
C 2.0694 1.3616 0.8776
C 1.8125 0.4416 -0.3223
C 0.6675 0.9960 -1.1985
C 0.2761 0.1056 -2.3869
C 1.3946 -0.7216 -3.0239
C 1.6702 -2.0492 -2.3174
C 2.3858 -1.9577 -0.9735
C 1.7353 -1.0519 0.0746
N 0.4007 -1.5383 0.3942
C 0.0177 -1.8466 1.6566
O 0.7258 -1.7424 2.6412
N -1.2990 -2.2835 1.7428
C -1.8897 -2.6894 2.9185
C -1.4007 -2.6681 4.2563
N -2.3291 -3.1455 5.0322
O -3.3807 -3.4635 4.2261
N -3.0993 -3.1773 2.9113
H -3.0247 2.6618 0.1666
H -3.7087 2.1067 -1.3655
H -3.1418 0.9269 -0.1797
H -1.3666 4.0037 -1.1733
H -0.4166 3.1557 -2.4070
H -2.1493 3.3730 -2.6274
H -0.9885 0.4866 0.0632
H 0.1968 3.2654 0.3658
H -1.1139 2.5962 1.3288
H 1.0668 2.3531 2.5015
H 0.4083 0.7759 2.1253
H 2.4831 2.3030 0.5016
H 2.8332 0.9158 1.5173
H 2.7145 0.5018 -0.9373
H 1.0800 1.9230 -1.6146
H -0.5367 -0.5688 -2.0916
H -0.1768 0.7451 -3.1435
H 1.1024 -0.9483 -4.0507
H 2.3140 -0.1331 -3.0943
H 2.2715 -2.6850 -2.9698
H 0.7176 -2.5758 -2.1940
H 3.4034 -1.5941 -1.1343
H 2.4708 -2.9606 -0.5500
H 2.2948 -1.1711 1.0019
H -0.2604 -1.6346 -0.3548
H -1.8448 -2.4251 0.9107
H -0.4506 -2.3363 4.6264